# Computed electron affinities of radicals (isolated molecules, 298.15 K, from a machine-learned potential, ±0.5 kcal/mol)

| radical | anion | electron affinity (kcal/mol) |
| --- | --- | --- |
| [O]B(O)CC1CCCS1 | [O-]B(O)CC1CCCS1 | 68.9 |
| [O]B(O)C1OCCCO1 | [O-]B(O)C1OCCCO1 | 77.7 |
| [O]B(O)C1CSCO1 | [O-]B(O)C1CSCO1 | 79.0 |
| [O]B(O)C1CCOO1 | [O-]B(O)C1CCOO1 | 79.8 |